Enthalpies of isomers (computed, isolated molecules, 298.15 K, from a machine-learned potential, ±0.3 kcal/mol):

C15H19N5O2S

isomer,relative enthalpy (kcal/mol)
NC(=O)[C@]1(CO/N=C\Cc2cc[nH]c2)CCCCc2snnc21,0.0
NC(=O)[C@]1(CO/N=C/Cc2cc[nH]c2)CCCCc2snnc21,1.7

C14H13ClSi

isomer,relative enthalpy (kcal/mol)
[SiH3]/C=C/c1cccc(-c2ccc(Cl)cc2)c1,0.0
[SiH3]/C=C\c1cccc(-c2ccc(Cl)cc2)c1,1.6